# Geometry, computed (gas phase, Å, at the energy minimum)

14
C4H5N3O2
O -0.711 -0.044 -1.168
H 1.243 2.086 -0.558
H -2.602 -0.900 -1.246
N 2.147 1.823 1.356
C 0.645 0.343 0.672
H 0.872 -0.747 2.473
C -1.697 -0.840 -1.843
O -0.803 -1.507 0.545
C 1.314 1.495 0.336
H -1.313 -1.841 -2.018
N 1.124 0.040 1.897
C -0.359 -0.509 0.031
H -1.885 -0.329 -2.780
N 2.024 0.930 2.304
SMILES: COC(=O)c1cnn[nH]1

16
C5H5N3O3
N -1.414 3.945 -1.093
O 0.919 0.376 2.000
N -0.964 -0.210 0.814
H 1.987 -1.748 1.139
O 0.451 -3.216 -0.803
C 0.918 -1.758 0.946
C -1.279 0.674 -0.036
C -0.324 1.589 -0.763
H 0.618 1.677 -0.228
H -0.115 1.155 -1.742
N 0.743 -2.077 -0.499
O 0.939 -1.155 -1.282
H 0.426 -2.541 1.513
C 0.342 -0.392 1.274
C -0.916 2.912 -0.950
H -2.331 0.769 -0.290
SMILES: N#CC/C=N\C(=O)C[N+](=O)[O-]

13
C4H6ClNO
H -0.563 1.614 0.023
H 2.652 0.633 1.570
O -1.547 -1.892 -0.319
Cl -0.019 0.785 -2.557
C 1.742 0.973 1.096
C -0.639 -0.103 -1.217
H 1.660 2.028 0.873
H -1.374 0.201 0.729
N -1.109 -1.253 -1.492
C -0.522 0.533 0.136
H 0.865 -0.931 1.024
C 0.761 0.124 0.800
H -1.906 -2.711 -0.666
SMILES: C=CC/C(Cl)=N\O

32
C10H12N4O5S
C 1.909 2.419 0.606
O -0.282 2.435 -2.106
N -1.320 -2.163 -0.953
S -1.563 -4.004 1.078
O -2.463 0.578 0.543
C 1.469 0.169 -0.703
C -0.500 -1.358 -0.222
H 3.851 1.511 0.286
H 1.418 3.052 1.347
H -2.838 -6.114 1.231
C 3.348 2.141 1.020
H 3.381 1.628 1.980
C -0.321 1.165 -0.074
H -0.407 -0.033 -1.939
H 1.106 0.579 1.398
H -1.290 4.101 -0.880
O -1.170 3.366 -0.265
O -1.181 1.439 2.074
N -3.091 -5.179 -0.616
C 1.131 1.131 0.460
C -0.598 2.370 -0.949
N -1.410 1.052 0.947
C -2.606 -5.284 0.583
H 3.915 3.065 1.110
H 2.069 -0.701 -0.450
H -1.643 -1.876 -1.862
O -0.144 -1.648 0.906
H 1.899 2.962 -0.344
C -0.046 -0.100 -0.917
H 1.891 0.691 -1.559
C -1.860 -3.348 -0.485
N -2.653 -4.044 -1.245
SMILES: CC[C@@H]1C[C@@H](C(=O)Nc2nncs2)[C@@]1(C(=O)O)[N+](=O)[O-]

32
C10H12N4O5S
H 2.294 -0.862 0.890
H -0.246 -3.687 -0.503
C -0.157 -3.686 -1.589
C 0.374 -2.354 -2.104
N -0.130 2.851 3.407
C -0.515 -1.177 -1.766
C 1.406 4.442 3.412
H 1.379 -2.169 -1.721
C 0.093 1.819 -0.030
S 1.509 3.948 1.764
O 0.335 -1.877 1.557
H -1.019 1.321 1.637
O 1.619 -0.555 0.270
H 1.035 0.347 -2.116
O -2.500 -2.098 0.082
O -2.308 -0.301 1.284
H 0.509 -4.498 -1.873
N -1.933 -1.079 0.412
H -0.447 0.688 -3.038
C 0.273 2.817 2.171
C 0.461 -1.121 0.637
H -1.145 -3.896 -1.997
H -1.527 -1.352 -2.135
N -0.280 1.917 1.280
C -0.664 -0.704 -0.290
H -1.683 1.080 -0.932
O 0.937 2.530 -0.534
H 2.025 5.228 3.814
C -0.648 0.757 -0.805
C -0.048 0.254 -2.127
N 0.535 3.805 4.132
H 0.466 -2.386 -3.192
SMILES: CC[C@@H]1C[C@H](C(=O)Nc2nncs2)[C@@]1(C(=O)O)[N+](=O)[O-]

32
C10H12N4O5S
C 0.228 0.600 -0.727
H -1.841 2.236 -0.382
H 2.238 0.579 0.896
N -1.760 -0.384 0.474
H -0.584 -1.037 -2.608
H -1.106 -2.775 -0.157
H 1.027 -1.319 -0.012
C 0.442 1.470 0.477
H -2.128 -2.660 -1.582
H -0.256 -3.557 -2.994
N 1.600 1.315 1.153
C 2.299 3.433 4.120
O -0.398 2.310 0.784
O -0.971 -0.618 1.380
H 1.686 -0.871 -1.611
C -2.227 0.825 -1.620
H 2.273 4.149 4.925
C -0.256 -3.684 -1.912
H 0.401 1.228 -1.603
C -0.550 -1.229 -1.535
O -2.761 0.412 -2.608
C -1.095 -2.608 -1.236
S 1.010 3.289 2.984
C 0.826 -0.805 -0.950
N 3.296 2.622 3.938
O -2.437 2.049 -1.136
C -1.189 0.013 -0.860
N 3.101 1.809 2.854
O -2.967 -0.515 0.535
C 1.964 2.048 2.273
H 0.779 -3.648 -1.569
H -0.645 -4.676 -1.690
SMILES: CC[C@@H]1C[C@H](C(=O)Nc2nncs2)[C@]1(C(=O)O)[N+](=O)[O-]